# Conformers, calculated (isolated molecules, atoms numbered as in the SMILES, hydrogens last, from a machine-learned potential, ±0.1 kcal/mol)

## N#CN1CC[C@H](CN)CC1=O

| conformer | shape | energy above the lowest (kcal/mol) |
| --- | --- | --- |
| 1 | C5-C6-C7-N8 64°; C6-C7-N8-H19 -169° | 0.00 |
| 2 | C5-C6-C7-N8 54°; C6-C7-N8-H19 68° | 0.38 |
| 3 | C5-C6-C7-N8 -58°; C6-C7-N8-H19 -160° | 0.42 |
| 4 | C5-C6-C7-N8 64°; C6-C7-N8-H19 58° | 1.07 |
| 5 | C5-C6-C7-N8 -60°; C6-C7-N8-H19 59° | 1.58 |

## N#CN1CC[C@H](Cc2ccccc2)CC1=O

| conformer | shape | energy above the lowest (kcal/mol) |
| --- | --- | --- |
| 1 | C5-C6-C7-C8 64°; C6-C7-C8-C9 -105° | 0.00 |
| 2 | C5-C6-C7-C8 57°; C6-C7-C8-C9 -114° | 0.60 |
| 3 | C5-C6-C7-C8 -60°; C6-C7-C8-C9 -90° | 0.61 |
| 4 | C5-C6-C7-C8 174°; C6-C7-C8-C9 -78° | 0.68 |

## N#CN1CC[C@H](Cl)CC1=O

| conformer | shape | energy above the lowest (kcal/mol) |
| --- | --- | --- |
| 1 | differs in other angles | 0.00 |
| 2 | differs in other angles | 0.48 |
| 3 | differs in other angles | 3.83 |